Isomers (calculated, isolated molecules, 298.15 K):

C7H10O3S (±0.009 eV):

| isomer | ΔH relative to the lowest isomer listed (eV) |
| --- | --- |
| C#CC[C@H](OC(C)=O)[S@](C)=O | 0.001 |
| C#CC[C@H](OC(C)=O)[S@@](C)=O | 0.000 |

C7H10N2O4 (±0.01 eV):

| isomer | ΔH relative to the lowest isomer listed (eV) |
| --- | --- |
| COC[C@H]1C(=O)NC(=O)[C@H]1C(N)=O | 0.065 |
| COC[C@H]1C(=O)NC(=O)[C@@H]1C(N)=O | 0.000 |

C8H4FN5 (±0.03 eV):

| isomer | ΔH relative to the lowest isomer listed (eV) |
| --- | --- |
| C#Cc1c(N)c(F)nc2cnnnc12 | 2.196 |
| N#Cc1nc2cncnc2nc1CF | 0.000 |